## Deprotonation enthalpies (calculated, gas phase, 298.15 K, ±0.4 kcal/mol)

### CC(=O)NCC(=S)CF

| ion formed | atom | deprotonation enthalpy (kcal/mol) |
| --- | --- | --- |
| CC(=O)[N-]CC(=S)CF | N | 346.4 |

### NCc1cocn1

| ion formed | atom | deprotonation enthalpy (kcal/mol) |
| --- | --- | --- |
| [NH-]Cc1cocn1 | N | 393.8 |

### N#CCC(N)CS

| ion formed | atom | deprotonation enthalpy (kcal/mol) |
| --- | --- | --- |
| N#CCC(N)C[S-] | S | 339.8 |
| N#C[CH-]C(N)CS | C | 364.1 |

### C=NCC(C)=O

| ion formed | atom | deprotonation enthalpy (kcal/mol) |
| --- | --- | --- |
| C=N[CH-]C(C)=O | C | 351.3 |
| C=NCC([CH2-])=O | C | 363.6 |